**Conformers (computed, isolated molecules, atoms numbered as in the SMILES, hydrogens last, from a machine-learned potential, ±0.004 eV)**

CC(C)(C)[C@H]1CCOC1=O:

| conformer | shape | ΔE (eV) |
| --- | --- | --- |
| 1 | C1-C2-C5-C6 52° | 0.000 |
| 2 | C1-C2-C5-C6 -56° | 0.041 |

CC(C)(C)[C@H]1COC(=O)[C@H]1[C@H]1CO1:

| conformer | shape | ΔE (eV) |
| --- | --- | --- |
| 1 | C1-C2-C5-C6 68°; C8-C10-C11-C12 -23° | 0.000 |
| 2 | C1-C2-C5-C6 63°; C8-C10-C11-C12 -28° | 0.069 |
| 3 | C1-C2-C5-C6 179°; C8-C10-C11-C12 -159° | 0.105 |